A distorted molecule, calculated positions (pm) and forces (nN, ±0.014). Atoms in the order of the SMILES, hydrogens last

C[Si](C)(C)c1cc(-c2ccccc2)on1

Energy above the relaxed shape: 81 zJ

atom x y z Fx Fy Fz
C1 81.8 -222.7 349.6 -2.291 2.082 2.129
Si2 151.0 -159.6 191.5 1.233 -1.459 -0.933
C3 294.8 -46.5 221.0 3.923 -1.053 -0.381
C4 203.9 -304.2 77.7 3.152 2.470 2.905
C5 22.6 -63.1 99.7 -0.388 1.572 -1.915
C6 29.9 5.9 -28.0 -0.010 -0.578 1.197
C7 -92.3 62.8 -45.5 0.430 -1.811 0.713
C8 -153.2 136.6 -153.1 1.756 1.153 -1.350
C9 -74.7 173.1 -263.8 -1.037 0.386 -0.772
C10 -131.3 250.5 -367.6 2.736 -1.815 0.733
C11 -260.9 289.6 -360.9 -3.075 0.745 1.203
C12 -340.1 255.8 -249.0 -0.003 0.641 -0.372
C13 -283.3 182.0 -146.2 -1.532 0.232 -0.257
O14 -170.3 28.4 58.7 -0.480 0.815 0.344
N15 -96.3 -45.1 150.3 -0.719 -0.611 0.566
H16 -7.0 -286.7 331.1 0.830 0.516 0.239
H17 43.5 -131.7 413.7 1.195 -2.786 -1.799
H18 155.0 -278.5 408.5 -0.141 0.136 -0.110
H19 270.0 37.6 284.0 -0.209 0.439 0.306
H20 340.2 -5.9 125.6 -0.978 -0.639 1.446
H21 383.3 -102.5 273.0 -2.553 1.381 -1.305
H22 288.5 -359.8 124.4 -1.157 0.323 -0.293
H23 124.2 -366.5 57.5 -2.622 -2.383 -0.614
H24 243.1 -266.2 -13.9 0.311 0.575 -1.307
H25 112.9 8.7 -94.2 0.666 0.125 -0.482
H26 28.0 140.6 -272.7 0.004 -0.005 0.152
H27 -70.8 273.6 -454.3 -0.001 0.168 0.125
H28 -304.1 351.3 -437.6 -0.101 0.060 -0.427
H29 -444.6 291.3 -239.2 1.358 -0.482 -0.319
H30 -342.7 158.3 -60.5 -0.298 -0.201 0.577